Computed reaction energies (isolated molecules, 298.15 K, ±0.03 eV):

reaction	type	reaction enthalpy (eV)
NCCC(=O)NCS + O ⇌ NCCC(=O)O + NCS	hydrolysis of the C(=O)-N bond	0.282
NCCC(=O)NCS + ClCl ⇌ NCC(Cl)C(=O)NCS + Cl	chlorination of a saturated carbon	-1.219
NCCC(=O)NC[N+](=O)[O-] + C ⇌ CCC(=O)NC[N+](=O)[O-] + CN	exchange of groups with methane	0.360
NCCC(=O)NC[N+](=O)[O-] + O ⇌ NCCC(=O)O + NC[N+](=O)[O-]	hydrolysis of the C(=O)-N bond	0.279
NCCNC(=O)CBr + ClCl ⇌ NCC(Cl)NC(=O)CBr + Cl	chlorination of a saturated carbon	-1.400
NCCNC(=O)CBr + ClCl ⇌ NCCNC(=O)C(Cl)Br + Cl	chlorination of a saturated carbon	-1.033
NCCNC(=O)CC(=O)O + C ⇌ CCN + CNC(=O)CC(=O)O	exchange of groups with methane	0.310
NCCNC(=O)CC(=O)O + O ⇌ NCCN + O=C(O)CC(=O)O	hydrolysis of the C(=O)-N bond	0.495